Relaxed molecules, computed positions (Å). Atoms in no particular order

atom  x (Å)   y (Å)   z (Å)
H1    -1.423  1.184   2.845
C2    1.389   0.966   -0.688
H3    -1.160  -0.942  -1.608
C4    2.377   0.057   -0.706
H5    -2.407  -0.253  2.553
H6    3.415   0.336   -0.620
N7    0.023   0.616   -0.802
H8    0.675   -2.619  -1.653
H9    1.598   2.016   -0.563
N10   2.105   -1.277  -0.906
H11   -3.119  1.342   2.300
H12   2.858   -1.910  -1.093
C13   0.827   -1.613  -1.294
C14   -0.162  -0.705  -1.278
O15   -0.450  0.614   0.679
C16   -2.204  0.764   2.219
C17   -1.788  0.713   0.772
O18   -2.552  0.710   -0.157

Bonds of each atom but hydrogen, with their lengths:
C2: C4 1.343, N7 1.415, H9 1.078
C4: C2 1.343, H6 1.078, N10 1.376
N7: C2 1.415, C14 1.416, O15 1.555
N10: C4 1.376, H12 1.001, C13 1.377
C13: H8 1.079, N10 1.377, C14 1.343
C14: H3 1.078, N7 1.416, C13 1.343
O15: N7 1.555, C17 1.345
C16: H1 1.085, H5 1.090, H11 1.085, C17 1.506
C17: O15 1.345, C16 1.506, O18 1.203
O18: C17 1.203

Double bonds: C2=C4, C13=C14, C17=O18

SMILES: CC(=O)ON1C=CNC=C1

Atoms in the order of the SMILES: C16, C17, O18, O15, N7, C14, C13, N10, C4, C2

---

atom  x (Å)   y (Å)   z (Å)
H1    -1.826  -4.137  -0.724
H2    -2.808  1.938   -0.892
C3    1.691   -0.760  1.236
C4    -1.929  2.202   -1.480
H5    -1.855  1.501   -2.313
H6    0.335   3.269   1.659
C7    -0.569  3.293   1.050
H8    2.015   2.570   -0.853
H9    0.966   -1.553  1.424
H10   2.926   -2.243  -1.663
C11   -1.473  -0.304  2.170
C12   2.274   -2.090  -0.812
H13   0.157   -0.214  -0.679
H14   -2.109  -0.461  0.180
H15   3.365   -0.429  -0.165
O16   1.025   0.491   1.073
H17   -0.751  4.325   0.746
C18   0.238   -3.750  -0.593
H19   1.030   3.700   -1.789
H20   -0.689  -0.018  2.857
C21   1.177   -2.992  -0.678
C22   -0.096  0.407   0.193
C23   -1.309  -0.168  0.853
C24   -0.900  -4.654  -0.479
Si25  -0.382  2.181   -0.431
H26   -1.404  2.972   1.675
H27   -0.986  -5.038  0.536
H28   2.324   -0.643  2.115
H29   1.206   2.030   -2.327
H30   -2.095  3.196   -1.898
C31   2.525   -1.081  0.036
C32   1.105   2.666   -1.447
H33   -0.792  -5.499  -1.156
H34   -2.387  -0.708  2.578

Bonds of each atom but hydrogen, with their lengths:
C3: H9 1.091, O16 1.427, H28 1.090, C31 1.496
C4: H2 1.090, H5 1.091, Si25 1.869, H30 1.091
C7: H6 1.090, H17 1.091, Si25 1.861, H26 1.091
C11: H20 1.081, C23 1.334, H34 1.079
C12: H10 1.083, C21 1.427, C31 1.342
O16: C3 1.427, C22 1.428
C18: C21 1.210, C24 1.458
C21: C12 1.427, C18 1.210
C22: H13 1.100, O16 1.428, C23 1.496, Si25 1.902
C23: C11 1.334, H14 1.086, C22 1.496
C24: H1 1.088, C18 1.458, H27 1.089, H33 1.088
Si25: C4 1.869, C7 1.861, C22 1.902, C32 1.865
C31: C3 1.496, C12 1.342, H15 1.082
C32: H8 1.091, H19 1.092, Si25 1.865, H29 1.090

Double bonds: C11=C23, C12=C31
Triple bond: C18#C21

SMILES: C=C[C@H](OC/C=C\C#CC)[Si](C)(C)C

Atoms in the order of the SMILES: C11, C23, C22, O16, C3, C31, C12, C21, C18, C24, Si25, C32, C7, C4